## Geometry and vibrations, calculated (gas phase, Å, at the energy minimum)

### CCOc1cc(C(=O)O)ccn1, C8H9NO3

Vibrational wavenumbers, cm⁻¹: 46, 68, 93, 120, 169, 217, 225, 263, 322, 380, 417, 434, 530, 546, 623, 647, 660, 752, 774, 783, 819, 865, 877, 910, 978, 992, 1009, 1087, 1109, 1120, 1147, 1187, 1198, 1271, 1304, 1311, 1344, 1386, 1398, 1423, 1461, 1495, 1507, 1517, 1530, 1615, 1658, 1806, 3052, 3059, 3102, 3133, 3140, 3187, 3231, 3236, 3779
Zero-point energy: 4.483 eV
Entropy at 298.15 K (vibrations below 60 cm^-1 counted as 60): 435.8 J/(mol K)
Rotational constants (GHz): 2.267, 0.477, 0.396

21
C8H9NO3
C -0.62 -0.89 0.22
O -2.34 -3.00 0.59
H 4.01 0.17 0.87
C -2.80 -2.04 -0.23
C 2.26 1.33 0.38
C -1.84 -0.92 -0.41
H 3.28 1.02 2.25
C 3.51 1.09 1.19
C -1.30 1.17 -1.41
C -2.20 0.14 -1.25
H 1.75 2.24 0.68
H -0.29 -1.68 0.88
H -3.03 -3.67 0.64
N -0.10 1.22 -0.80
H 2.47 1.40 -0.68
C 0.22 0.21 -0.01
O -3.88 -2.09 -0.75
H 4.20 1.92 1.04
H -1.53 2.01 -2.05
H -3.16 0.14 -1.76
O 1.40 0.21 0.62

### C/C=C/C(=O)OCCOC, C7H12O3

Vibrational wavenumbers, cm⁻¹: 35, 62, 84, 87, 136, 162, 205, 207, 238, 251, 330, 359, 393, 465, 553, 702, 732, 856, 867, 894, 926, 993, 1000, 1063, 1077, 1086, 1134, 1140, 1179, 1192, 1220, 1241, 1279, 1322, 1334, 1350, 1409, 1418, 1440, 1481, 1482, 1489, 1496, 1501, 1510, 1524, 1717, 1773, 2983, 2995, 3038, 3042, 3052, 3087, 3100, 3129, 3142, 3151, 3166, 3196
Zero-point energy: 5.051 eV
Entropy at 298.15 K (vibrations below 60 cm^-1 counted as 60): 449.7 J/(mol K)
Rotational constants (GHz): 2.779, 0.535, 0.499

22
C7H12O3
C 2.30 0.09 0.65
H 3.84 -1.16 -1.92
H -4.19 0.26 -1.67
H 4.40 -1.18 -0.23
C -3.04 -0.19 0.09
O 2.76 0.01 -0.67
H 1.72 -0.80 0.92
C -0.76 0.51 0.60
H -4.52 -1.33 -0.95
H 3.14 0.17 1.35
C 3.52 -1.16 -0.88
H 1.19 1.48 1.84
C -1.94 0.47 -0.28
H 2.92 -2.06 -0.68
H -5.13 0.12 -0.17
H -1.87 1.00 -1.22
H -3.02 -0.69 1.05
C -4.28 -0.28 -0.73
O 0.23 1.22 0.03
C 1.44 1.32 0.79
O -0.67 -0.01 1.69
H 1.96 2.19 0.39

### COc1noc(N)c1OCO, C5H8N2O4

Vibrational wavenumbers, cm⁻¹: 49, 102, 138, 148, 182, 186, 224, 251, 325, 356, 390, 422, 453, 546, 585, 641, 661, 702, 737, 752, 785, 952, 1016, 1046, 1067, 1078, 1105, 1161, 1187, 1232, 1282, 1324, 1387, 1405, 1444, 1464, 1495, 1511, 1520, 1541, 1592, 1641, 1734, 3054, 3071, 3132, 3140, 3176, 3547, 3662, 3827
Zero-point energy: 3.994 eV
Entropy at 298.15 K (vibrations below 60 cm^-1 counted as 60): 425.6 J/(mol K)
Rotational constants (GHz): 1.821, 0.844, 0.598

19
C5H8N2O4
O 0.94 0.59 1.08
H 0.95 -2.42 1.35
H 1.75 -0.79 3.11
C 0.37 0.31 2.33
H -0.71 0.22 2.25
O -0.21 -1.63 -1.44
C -0.30 0.49 -1.07
H -1.32 3.24 -2.34
H -2.19 1.68 -2.44
N 0.95 -2.51 0.35
C 0.40 -1.42 -0.27
C -1.21 2.17 -2.39
H 0.57 -3.38 0.02
O 0.82 -0.90 2.87
H 0.64 1.15 2.97
O -0.54 1.79 -1.19
C 0.38 -0.09 0.03
H -0.62 1.88 -3.26
N -0.66 -0.39 -1.97